## Computed electron affinities of radicals (gas phase, 298.15 K, ±0.6 kcal/mol)

{"radical": "[CH2]C(=O)ON=Cc1ccncc1", "anion": "[CH2-]C(=O)ON=Cc1ccncc1", "electron_affinity_kcal_per_mol": 52.9}
{"radical": "COC(=O)c1nccc([O])n1", "anion": "COC(=O)c1nccc([O-])n1", "electron_affinity_kcal_per_mol": 86.0}
{"radical": "[S]c1ccc2ccc(Cc3ccccc3)cc2n1", "anion": "[S-]c1ccc2ccc(Cc3ccccc3)cc2n1", "electron_affinity_kcal_per_mol": 65.6}
{"radical": "[CH2]C(=O)C1CCN(S(C)(=O)=O)CC1", "anion": "[CH2-]C(=O)C1CCN(S(C)(=O)=O)CC1", "electron_affinity_kcal_per_mol": 53.9}
{"radical": "CC(=O)[C]1CCN(S(C)(=O)=O)CC1", "anion": "CC(=O)[C-]1CCN(S(C)(=O)=O)CC1", "electron_affinity_kcal_per_mol": 46.1}
{"radical": "[CH2]S(=O)(=O)N1CCC(C(C)=O)CC1", "anion": "[CH2-]S(=O)(=O)N1CCC(C(C)=O)CC1", "electron_affinity_kcal_per_mol": 54.6}
{"radical": "Cc1cc(C([O])=O)nc(C(C)(C)C)c1Cl", "anion": "Cc1cc(C(=O)[O-])nc(C(C)(C)C)c1Cl", "electron_affinity_kcal_per_mol": 84.6}
{"radical": "[O]C(=O)c1ccns1", "anion": "O=C([O-])c1ccns1", "electron_affinity_kcal_per_mol": 94.4}